## Computed bond strengths of CC(C)(CBr)C(F)(F)F (gas phase, 298.15 K, from a machine-learned potential, ±0.5 kcal/mol)

| bond | radicals formed | bond dissociation enthalpy (kcal/mol) |
| --- | --- | --- |
| C-Br | [CH2]C(C)(C)C(F)(F)F + [Br] (bromine atom) | 70.5 |
| C-C | [CH3] (methyl radical) + C[C](CBr)C(F)(F)F | 87.0 |
| C-C | C[C](C)C(F)(F)F + [CH2]Br | 87.2 |
| C-C | C[C](C)CBr + F[C](F)F | 92.3 |
| C-H | CC(C)([CH]Br)C(F)(F)F + [H] (hydrogen atom) | 99.6 |
| C-H | [CH2]C(C)(CBr)C(F)(F)F + [H] (hydrogen atom) | 103.4 |
| C-F | CC(C)(CBr)[C](F)F + [F] (fluorine atom) | 127.1 |